Computed vibrations (gas phase, harmonic):

**BCOc1ccccc1, C7H9BO**

Frequencies (harmonic, cm-1): 65, 106, 164, 236, 274, 331, 420, 421, 516, 587, 607, 622, 704, 759, 766, 833, 871, 900, 978, 983, 997, 1014, 1046, 1071, 1094, 1112, 1171, 1193, 1239, 1254, 1285, 1329, 1357, 1374, 1441, 1492, 1533, 1637, 1653, 2612, 2702, 2958, 2988, 3184, 3191, 3206, 3212, 3224
Zero-point energy: 375 kJ/mol
Entropy at 298.15 K (vibrations below 60 cm^-1 counted as 60): 376.0 J/(mol K)
Rotational constants (GHz): 4.960, 0.963, 0.810

**BCS(C)(=O)=O, C2H7BO2S**

Frequencies (harmonic, cm-1): 101, 109, 178, 208, 292, 309, 353, 489, 514, 618, 670, 782, 868, 952, 960, 997, 1016, 1144, 1179, 1226, 1274, 1354, 1376, 1390, 1463, 1465, 2623, 2722, 3038, 3062, 3094, 3168, 3174
Zero-point energy: 252 kJ/mol
Entropy at 298.15 K (vibrations below 60 cm^-1 counted as 60): 355.7 J/(mol K)
Rotational constants (GHz): 4.608, 2.446, 2.395

**BC[S@@](C)=O, C2H7BOS**

Frequencies (harmonic, cm-1): 112, 151, 204, 242, 300, 338, 387, 562, 643, 695, 890, 918, 948, 984, 1032, 1113, 1133, 1204, 1278, 1330, 1393, 1456, 1477, 2600, 2685, 3001, 3038, 3071, 3142, 3158
Zero-point energy: 236 kJ/mol
Entropy at 298.15 K (vibrations below 60 cm^-1 counted as 60): 339.4 J/(mol K)
Rotational constants (GHz): 6.794, 3.149, 2.462